Computed bond lengths and angles (isolated molecules, atoms numbered as in the SMILES, hydrogens last)

**CN(C)c1cccc(CCO)c1**

bond     length (Å)
C1-N2    1.448
N2-C3    1.448
N2-C4    1.389
C4:C5    1.404
C5:C6    1.388
C6:C7    1.389
C7:C8    1.394
C8-C9    1.504
C9-C10   1.527
C10-O11  1.416
C8:C12   1.393
C12:C4   1.406

angle       value (degrees)
C1-N2-C3    115.6
C1-N2-C4    117.6
C3-N2-C4    117.7
N2-C4-C5    121.3
N2-C4-C12   121.1
C5-C4-C12   117.7
C4-C5-C6    120.5
C5-C6-C7    121.3
C6-C7-C8    119.3
C7-C8-C9    120.6
C7-C8-C12   119.6
C9-C8-C12   119.7
C8-C9-C10   111.3
C9-C10-O11  112.4

**C[C@@H](CO)CCO**

bond   length (Å)
C1-C2  1.527
C2-C3  1.519
C3-O4  1.431
C2-C5  1.531
C5-C6  1.522
C6-O7  1.413

angle     value (degrees)
C1-C2-C3  108.2
C1-C2-C5  109.4
C3-C2-C5  114.7
C2-C3-O4  110.0
C2-C5-C6  117.4
C5-C6-O7  114.0

**C=C(C)COC(=S)CCCl**

bond     length (Å)
C1=C2    1.333
C2-C3    1.498
C2-C4    1.494
C4-O5    1.443
O5-C6    1.325
C6=S7    1.632
C6-C8    1.507
C8-C9    1.517
C9-Cl10  1.787

angle       value (degrees)
C1-C2-C3    123.6
C1-C2-C4    120.3
C3-C2-C4    116.1
C2-C4-O5    107.2
C4-O5-C6    118.3
O5-C6-S7    126.2
O5-C6-C8    110.4
S7-C6-C8    123.4
C6-C8-C9    111.3
C8-C9-Cl10  111.1

**C#CCc1cncs1**

bond   length (Å)
C1#C2  1.204
C2-C3  1.463
C3-C4  1.500
C4:C5  1.363
C5:N6  1.373
N6:C7  1.300
C7:S8  1.722
S8:C4  1.718

angle     value (degrees)
C1-C2-C3  179.1
C2-C3-C4  113.3
C3-C4-C5  127.6
C3-C4-S8  123.3
C5-C4-S8  109.1
C4-C5-N6  116.4
C5-N6-C7  109.8
N6-C7-S8  115.5
C7-S8-C4  89.3

**COCOC(=O)[C@@H](N)C(C)=O**

bond    length (Å)
C1-O2   1.419
O2-C3   1.374
C3-O4   1.439
O4-C5   1.351
C5=O6   1.198
C5-C7   1.528
C7-N8   1.441
C7-C9   1.536
C9-C10  1.499
C9=O11  1.209

angle       value (degrees)
C1-O2-C3    113.2
O2-C3-O4    111.7
C3-O4-C5    115.6
O4-C5-O6    124.7
O4-C5-C7    111.1
O6-C5-C7    124.2
C5-C7-N8    113.2
C5-C7-C9    108.8
N8-C7-C9    109.6
C7-C9-C10   117.5
C7-C9-O11   119.4
C10-C9-O11  123.1

**CP(C)[C@@H]1C[C@@H]([Si](C)(C)C)CCCO1**

bond     length (Å)
C1-P2    1.836
P2-C3    1.835
P2-C4    1.858
C4-C5    1.529
C5-C6    1.537
C6-Si7   1.884
Si7-C8   1.871
Si7-C9   1.870
Si7-C10  1.871
C6-C11   1.539
C11-C12  1.529
C12-C13  1.518
C13-O14  1.419
O14-C4   1.420

angle       value (degrees)
C1-P2-C3    99.0
C1-P2-C4    99.6
C3-P2-C4    98.6
P2-C4-C5    110.5
P2-C4-O14   111.3
C5-C4-O14   112.6
C4-C5-C6    114.9
C5-C6-Si7   110.3
C5-C6-C11   114.0
Si7-C6-C11  111.7
C6-Si7-C8   109.5
C6-Si7-C9   109.7
C6-Si7-C10  109.7
C8-Si7-C9   109.5